Computed electron affinities of radicals (gas phase, 298.15 K, from a machine-learned potential, ±0.4 kcal/mol)

radical: anion, electron affinity (kcal/mol)
- N#C[C]1CN=NN1: N#C[C-]1CN=NN1, 36.6
- [NH]C1CN=NN1: [NH-]C1CN=NN1, 39.9
- N#C[CH]C1CN=NN1: N#C[CH-]C1CN=NN1, 50.2
- NC1CN=N[N]1: NC1CN=N[N-]1, 52.1
- FCC1CN=N[N]1: FCC1CN=N[N-]1, 54.7
- FC(F)C1CN=N[N]1: FC(F)C1CN=N[N-]1, 58.1
- N#CCC1CN=N[N]1: N#CCC1CN=N[N-]1, 61.5
- FC(F)(F)C1CN=N[N]1: FC(F)(F)C1CN=N[N-]1, 61.5
- N#CC1CN=N[N]1: N#CC1CN=N[N-]1, 65.7
- [NH]C(=O)N1CCN=N1: [NH-]C(=O)N1CCN=N1, 72.7